# Isomers of C13H15NO (calculated, gas phase, 298.15 K, ±0.011 eV)

isomer: ΔH relative to the lowest isomer listed (eV)
CC(C)(C)[C@@H]1O[C@@H]1c1ccc(C#N)cc1: 0.149
CC(C)(C)[C@@H]1O[C@H]1c1ccc(C#N)cc1: 0.000